Conformers (computed, isolated molecules, atoms numbered as in the SMILES, hydrogens last, ±0.1 kcal/mol)

O=C(Nc1ccccc1)Nc1csnn1:

{"conformer": "1", "shape": "O1-C2-N3-C4 -175°; C2-N3-C4-C5 123°; O1-C2-N10-C11 0°; C2-N10-C11-C12 -2°", "energy_above_the_lowest_kcal_per_mol": 0.00}
{"conformer": "2", "shape": "O1-C2-N3-C4 0°; C2-N3-C4-C5 0°; O1-C2-N10-C11 -180°; C2-N10-C11-C12 180°; hydrogen bond N3-H···N15 1.92 Å", "energy_above_the_lowest_kcal_per_mol": 0.14}
{"conformer": "3", "shape": "O1-C2-N3-C4 0°; C2-N3-C4-C5 179°; O1-C2-N10-C11 0°; C2-N10-C11-C12 0°", "energy_above_the_lowest_kcal_per_mol": 0.40}
{"conformer": "4", "shape": "O1-C2-N3-C4 1°; C2-N3-C4-C5 -162°; O1-C2-N10-C11 -166°; C2-N10-C11-C12 24°", "energy_above_the_lowest_kcal_per_mol": 4.02}
{"conformer": "5", "shape": "O1-C2-N3-C4 143°; C2-N3-C4-C5 -16°; O1-C2-N10-C11 147°; C2-N10-C11-C12 -1°", "energy_above_the_lowest_kcal_per_mol": 5.16}

CN(C)CC(=O)N(C)Cc1cccs1:

{"conformer": "1", "shape": "C1-N2-C4-C5 -65°; N2-C4-C5-O6 115°; C4-C5-N7-C8 178°; C5-N7-C9-C10 117°; N7-C9-C10-C11 106°", "energy_above_the_lowest_kcal_per_mol": 0.00}
{"conformer": "2", "shape": "C1-N2-C4-C5 60°; N2-C4-C5-O6 -111°; C4-C5-N7-C8 -9°; C5-N7-C9-C10 89°; N7-C9-C10-C11 106°", "energy_above_the_lowest_kcal_per_mol": 0.43}
{"conformer": "3", "shape": "C1-N2-C4-C5 58°; N2-C4-C5-O6 -113°; C4-C5-N7-C8 -5°; C5-N7-C9-C10 84°; N7-C9-C10-C11 -82°", "energy_above_the_lowest_kcal_per_mol": 0.68}
{"conformer": "4", "shape": "C1-N2-C4-C5 64°; N2-C4-C5-O6 -114°; C4-C5-N7-C8 177°; C5-N7-C9-C10 84°; N7-C9-C10-C11 -10°", "energy_above_the_lowest_kcal_per_mol": 0.90}

C=CC[C@@](C)(N)[C@@H](C=C)C(=O)c1nnsc1C#N:

{"conformer": "1", "shape": "C1-C2-C3-C4 -123°; C2-C3-C4-C5 -177°; C3-C4-N6-H27 75°; C3-C4-C7-C8 170°; C4-C7-C8-C9 91°; hydrogen bond N6-H···O11 2.20 Å", "energy_above_the_lowest_kcal_per_mol": 0.00}
{"conformer": "2", "shape": "C1-C2-C3-C4 124°; C2-C3-C4-C5 -53°; C3-C4-N6-H27 -168°; C3-C4-C7-C8 73°; C4-C7-C8-C9 -108°", "energy_above_the_lowest_kcal_per_mol": 1.15}
{"conformer": "3", "shape": "C1-C2-C3-C4 110°; C2-C3-C4-C5 -65°; C3-C4-N6-H27 -172°; C3-C4-C7-C8 66°; C4-C7-C8-C9 95°; hydrogen bond N6-H···O11 2.29 Å", "energy_above_the_lowest_kcal_per_mol": 1.84}
{"conformer": "4", "shape": "C1-C2-C3-C4 -105°; C2-C3-C4-C5 -60°; C3-C4-N6-H27 -174°; C3-C4-C7-C8 171°; C4-C7-C8-C9 -128°", "energy_above_the_lowest_kcal_per_mol": 2.05}
{"conformer": "5", "shape": "C1-C2-C3-C4 -9°; C2-C3-C4-C5 70°; C3-C4-N6-H27 -171°; C3-C4-C7-C8 -163°; C4-C7-C8-C9 -113°", "energy_above_the_lowest_kcal_per_mol": 3.03}

C=CC[C@@](C)(N)[C@H](C=C)C(=O)c1nnsc1C#N:

{"conformer": "1", "shape": "C1-C2-C3-C4 130°; C2-C3-C4-C5 53°; C3-C4-N6-H27 -64°; C3-C4-C7-C8 -177°; C4-C7-C8-C9 106°", "energy_above_the_lowest_kcal_per_mol": 0.00}
{"conformer": "2", "shape": "C1-C2-C3-C4 -128°; C2-C3-C4-C5 -70°; C3-C4-N6-H27 170°; C3-C4-C7-C8 175°; C4-C7-C8-C9 102°", "energy_above_the_lowest_kcal_per_mol": 1.08}
{"conformer": "3", "shape": "C1-C2-C3-C4 -135°; C2-C3-C4-C5 -180°; C3-C4-N6-H27 -175°; C3-C4-C7-C8 -71°; C4-C7-C8-C9 142°; hydrogen bond N6-H···O11 2.24 Å", "energy_above_the_lowest_kcal_per_mol": 1.61}
{"conformer": "4", "shape": "C1-C2-C3-C4 118°; C2-C3-C4-C5 66°; C3-C4-N6-H27 -59°; C3-C4-C7-C8 -169°; C4-C7-C8-C9 133°", "energy_above_the_lowest_kcal_per_mol": 1.62}
{"conformer": "5", "shape": "C1-C2-C3-C4 -1°; C2-C3-C4-C5 62°; C3-C4-N6-H27 174°; C3-C4-C7-C8 -66°; C4-C7-C8-C9 105°", "energy_above_the_lowest_kcal_per_mol": 1.89}

COC/C=C/C=C/C=C/c1ccc(N)cc1:

{"conformer": "1", "shape": "C1-O2-C3-C4 69°; O2-C3-C4-C5 -121°; C4-C5-C6-C7 -180°; C6-C7-C8-C9 -180°; C8-C9-C10-C11 179°", "energy_above_the_lowest_kcal_per_mol": 0.00}
{"conformer": "2", "shape": "C1-O2-C3-C4 -178°; O2-C3-C4-C5 -122°; C4-C5-C6-C7 -180°; C6-C7-C8-C9 -179°; C8-C9-C10-C11 -1°", "energy_above_the_lowest_kcal_per_mol": 0.44}
{"conformer": "3", "shape": "C1-O2-C3-C4 80°; O2-C3-C4-C5 11°; C4-C5-C6-C7 179°; C6-C7-C8-C9 179°; C8-C9-C10-C11 175°", "energy_above_the_lowest_kcal_per_mol": 0.80}
{"conformer": "4", "shape": "C1-O2-C3-C4 -72°; O2-C3-C4-C5 -113°; C4-C5-C6-C7 179°; C6-C7-C8-C9 180°; C8-C9-C10-C11 -1°", "energy_above_the_lowest_kcal_per_mol": 1.53}
{"conformer": "5", "shape": "C1-O2-C3-C4 69°; O2-C3-C4-C5 -122°; C4-C5-C6-C7 180°; C6-C7-C8-C9 25°; C8-C9-C10-C11 13°", "energy_above_the_lowest_kcal_per_mol": 3.36}

COC/C=C/C=C\C=C\c1ccc(N)cc1:

{"conformer": "1", "shape": "C1-O2-C3-C4 -69°; O2-C3-C4-C5 122°; C4-C5-C6-C7 -180°; C6-C7-C8-C9 180°; C8-C9-C10-C11 -1°", "energy_above_the_lowest_kcal_per_mol": 0.00}
{"conformer": "2", "shape": "C1-O2-C3-C4 -180°; O2-C3-C4-C5 -1°; C4-C5-C6-C7 179°; C6-C7-C8-C9 -179°; C8-C9-C10-C11 0°", "energy_above_the_lowest_kcal_per_mol": 0.08}
{"conformer": "3", "shape": "C1-O2-C3-C4 178°; O2-C3-C4-C5 124°; C4-C5-C6-C7 -180°; C6-C7-C8-C9 180°; C8-C9-C10-C11 178°", "energy_above_the_lowest_kcal_per_mol": 0.43}
{"conformer": "4", "shape": "C1-O2-C3-C4 80°; O2-C3-C4-C5 12°; C4-C5-C6-C7 179°; C6-C7-C8-C9 -179°; C8-C9-C10-C11 -1°", "energy_above_the_lowest_kcal_per_mol": 0.60}
{"conformer": "5", "shape": "C1-O2-C3-C4 71°; O2-C3-C4-C5 114°; C4-C5-C6-C7 -180°; C6-C7-C8-C9 -180°; C8-C9-C10-C11 -177°", "energy_above_the_lowest_kcal_per_mol": 1.52}